## Conformers, computed (gas phase, atoms numbered as in the SMILES, hydrogens last, ±0.1 kcal/mol)

### C=CO[C@@H](/C=C/C(C)=O)[N+](=O)[O-]

conformer: shape, energy above the lowest (kcal/mol)
1: C1-C2-O3-C4 3°; C2-O3-C4-C5 172°; O3-C4-C5-C6 -133°; C5-C6-C7-C8 3°; O3-C4-N10-O11 -36°, 0.00
2: C1-C2-O3-C4 4°; C2-O3-C4-C5 169°; O3-C4-C5-C6 -2°; C5-C6-C7-C8 -177°; O3-C4-N10-O11 156°, 0.07
3: C1-C2-O3-C4 166°; C2-O3-C4-C5 165°; O3-C4-C5-C6 -6°; C5-C6-C7-C8 -1°; O3-C4-N10-O11 -9°, 1.35
4: C1-C2-O3-C4 166°; C2-O3-C4-C5 171°; O3-C4-C5-C6 -138°; C5-C6-C7-C8 1°; O3-C4-N10-O11 -30°, 1.92
5: C1-C2-O3-C4 -4°; C2-O3-C4-C5 84°; O3-C4-C5-C6 -133°; C5-C6-C7-C8 3°; O3-C4-N10-O11 126°, 3.34

### COC(=O)c1nc(-c2ccccc2)cs1

1: C1-O2-C3-O4 0°; O2-C3-C5-N6 0°; N6-C7-C8-C9 166°, 0.00
2: C1-O2-C3-O4 0°; O2-C3-C5-N6 179°; N6-C7-C8-C9 12°, 0.75
3: C1-O2-C3-O4 -179°; O2-C3-C5-N6 3°; N6-C7-C8-C9 -163°, 6.77